# Isomers, calculated (isolated molecules, 298.15 K)

## C14H16NP (±3 kJ/mol)

isomer	enthalpy above the lowest of these (kJ/mol)
Cc1ccc(C[P@H]c2ccc(N)cc2)cc1	0.0
Cc1ccc([P@H]Cc2ccc(N)cc2)cc1	3.6
CP(C)c1ccccc1Nc1ccccc1	5.2
CP(C)/C=C\[C@H]1C[C@@H]1c1ccc(C#N)cc1	151.0
CP(C)/C(=C/c1ccc(C#N)cc1)C1CC1	155.0

## C8H16OS (±0.8 kJ/mol)

isomer	enthalpy above the lowest of these (kJ/mol)
CCO[C@H]1CCC[C@@H]1SC	0.0
CCO[C@H]1CCC[C@H]1SC	6.5

## C13H13ClN2 (±3 kJ/mol)

isomer	enthalpy above the lowest of these (kJ/mol)
CC(C)c1nccc(-c2ccc(Cl)cc2)n1	0.0
Nc1ccc(C[C@H](Cl)c2ccncc2)cc1	16.7
CN(C)c1ncccc1-c1ccc(Cl)cc1	57.1
C=C[C@H](CC#N)N/C=C/c1ccc(Cl)cc1	163.6

## C10H16OS (±0.9 kJ/mol)

isomer	enthalpy above the lowest of these (kJ/mol)
CC(C)[C@@H]1C=C[C@@H]([S@](C)=O)C=C1	0.0
CC(C)[C@@H]1C=C[C@H]([S@](C)=O)C=C1	0.3

## C11H15N (±2 kJ/mol)

isomer	enthalpy above the lowest of these (kJ/mol)
CC(C)c1cccc(/C=C\N)c1	0.0
C=CCCc1cccc(CN)c1	45.4
Nc1cccc(CCC2CC2)c1	46.8
NCCc1cccc(C2CC2)c1	62.1

## C12H18F3NO (±1.1 kJ/mol)

isomer	enthalpy above the lowest of these (kJ/mol)
CC[C@]12CCOC[C@]13CC[C@@H]3N(C(F)(F)F)C2	0.0
CC[C@]12CCOC[C@@]13CC[C@H]3N(C(F)(F)F)C2	33.0
CC[C@]12CCOC[C@]13CC[C@H]3N(C(F)(F)F)C2	118.7

## C12H18BrClN2O3SSi (±1.3 kJ/mol)

isomer	enthalpy above the lowest of these (kJ/mol)
C[Si](C)(C)[C@H]1C[C@@H](SCBr)[C@@](Cl)(C(=O)Oc2cnc[nH]2)O1	0.0
C[Si](C)(C)[C@H]1C[C@H](SCBr)[C@](Cl)(C(=O)Oc2cnc[nH]2)O1	0.5
C[Si](C)(C)[C@H]1C[C@H](SCBr)[C@@](Cl)(C(=O)Oc2cnc[nH]2)O1	4.1
C[Si](C)(C)[C@H]1C[C@@H](SCBr)[C@](Cl)(C(=O)Oc2cnc[nH]2)O1	4.2

## C9H14N2O4S (±3 kJ/mol)

isomer	enthalpy above the lowest of these (kJ/mol)
CO[C@H]1CC[C@@H](Sc2nc(NO)c(O)o2)C1	0.0
CC(C)[C@H](C)S(=O)(=O)c1c[nH]c([N+](=O)[O-])c1	25.4
COC(=O)[C@H]1[C@@H](NN)[C@@]1(C)C#CS(C)(=O)=O	105.4